**Computed enthalpies of isomers of C10H10O3 (gas phase, 298.15 K, from a machine-learned potential, ±0.01 eV)**

| isomer | relative enthalpy (eV) |
| --- | --- |
| CO/C=C/c1cccc(C(=O)O)c1 | 0.000 |
| CO/C=C\c1cccc(C(=O)O)c1 | 0.025 |